Reaction thermochemistry, computed (isolated molecules, 298.15 K, ±3 kJ/mol)

reaction: reaction enthalpy (kJ/mol)
CCC1CNC(NO)C1 + ClCl → CC(Cl)C1CNC(NO)C1 + Cl: -133.8
C=COC(C=Cc1ccc(N)cc1)N(C)C + O → CC(O)OC(C=Cc1ccc(N)cc1)N(C)C: -70.6
O=C=C(CF)CB(O)O + ClCl → O=C=C(CF)C(Cl)B(O)O + Cl: -115.2
N#CCOC(=O)c1cccc(C(F)(F)F)c1 + ClCl → N#CCOC(=O)c1ccc(Cl)c(C(F)(F)F)c1 + Cl: -107.9
C=Cc1c(OC)cccc1-c1ccccc1 + O[N+](=O)[O-] → C=Cc1c(-c2ccccc2)ccc([N+](=O)[O-])c1OC + O: -103.4
OCNC(=S)Nc1ccc(C(F)(F)F)cc1 + ClCl → OC(Cl)NC(=S)Nc1ccc(C(F)(F)F)cc1 + Cl: -123.2
CC(=O)CC(C)=[N+]=[N-] + ClCl → CC(=O)C(Cl)C(C)=[N+]=[N-] + Cl: -116.9
C#CC=CC=CCF + ClCl → C#CC=CC=CC(F)Cl + Cl: -128.9
CS(=O)(=O)CNC(=O)CC=[N+]=[N-] + ClCl → CS(=O)(=O)CNC(=O)C(Cl)C=[N+]=[N-] + Cl: -118.4